## Geometry, calculated (gas phase, Å, at the energy minimum)

### COCC(=O)/C=C/[C@H](O)Br, C6H9BrO3

Rotational constants (GHz): 1.651, 0.369, 0.355

19
C6H9BrO3
H -1.6633 1.0716 0.7129
O 1.7875 0.9802 1.4041
C 0.5315 2.2480 -0.1655
C 1.0302 0.9503 0.4559
H -2.6911 1.9389 -0.4451
O -0.1771 -2.6586 -1.3544
H -0.0113 -0.2625 -1.0782
C 0.8965 -1.4835 0.3881
C 0.4914 -2.7972 -0.1616
H -1.8056 2.8420 0.8064
Br -0.6734 -3.6681 1.2100
H 1.3270 -3.4921 -0.2157
C -1.7687 1.9881 0.1248
O -0.7130 2.1346 -0.8053
H 1.4749 -1.4999 1.3030
H -0.3936 -3.5311 -1.6917
H 0.5229 3.0119 0.6172
C 0.5811 -0.3164 -0.1770
H 1.2541 2.5438 -0.9279

### N[C@H]1C=C1[C@H]1CO1, C5H7NO

Rotational constants (GHz): 5.384, 1.898, 1.602

14
C5H7NO
H -0.9494 -1.5175 0.9733
C 0.9885 -0.4896 1.1012
H 0.3455 0.2459 -2.1350
H 1.7174 -0.1723 1.8358
H 0.9174 2.6982 -0.3677
C -0.1003 0.6314 -1.2202
C 0.0035 -1.5059 1.4861
H 0.0194 -1.8926 2.4966
H -1.9164 1.3417 -1.8050
O 1.1278 -1.8548 0.6855
H -1.9139 -0.2482 -1.4898
C 0.6567 0.4619 0.0542
C 0.6544 1.6603 -0.4429
N -1.5506 0.6416 -1.1722

### N[C@H]1C=C1[C@@H]1CO1, C5H7NO

Rotational constants (GHz): 5.509, 1.845, 1.580

14
C5H7NO
H 1.6173 0.9934 0.9411
H 1.6376 -1.3300 1.5516
H -1.7803 0.0696 -1.5724
C -2.0797 0.4820 0.5669
H -1.5604 0.9061 1.4164
O -1.8013 -0.8905 0.3186
H 1.7882 0.7630 -2.1219
H 1.7604 -1.7801 -0.0051
H -3.1118 0.7768 0.4306
C -1.2930 0.0824 -0.6056
C 0.1518 0.2591 -0.5948
C 1.2714 0.5183 -1.2116
N 2.0025 -1.0477 0.6507
C 1.3973 0.1975 0.2356

### N#Cc1ccc(/C=C\c2ccco2)cc1, C13H9NO

Rotational constants (GHz): 1.432, 0.317, 0.272

24
C13H9NO
C 0.7767 0.3040 -0.9721
H 0.6265 1.7763 -2.5262
C -2.4639 -2.6231 0.5374
C -0.0173 -2.0870 0.9733
H -2.4737 -3.6638 0.8098
C 2.0610 0.9465 0.9574
C -1.3703 -1.8046 0.5599
H 0.0792 -3.0590 1.4405
C -3.5608 -1.8277 0.0917
C 2.2947 2.1935 0.4000
C 1.0135 1.5424 -1.5452
H 1.9747 -1.7333 1.3942
H -3.4907 0.3415 -0.4413
O -1.7290 -0.5506 0.1640
H 2.4771 0.7086 1.9271
N 2.2024 4.8177 -1.9222
C 2.0084 3.7800 -1.4454
C -3.0573 -0.5858 -0.1157
C 1.7664 2.4957 -0.8559
C 1.2824 -0.0073 0.2936
H 2.8852 2.9302 0.9247
C 1.0921 -1.3267 0.9144
H -4.5816 -2.1335 -0.0501
H 0.2045 -0.4341 -1.5137

### CO[C@H]1C[C@H](/N=N/c2ccc(Cl)c(O)c2)N[C@H](B(O)O)[C@@H]1Br, C12H16BBrClN3O4

Rotational constants (GHz): 0.370, 0.084, 0.078

38
C12H16BBrClN3O4
N 1.3436 -0.3386 -0.5842
H -3.8348 5.2632 -2.3906
N -0.2623 0.8372 0.8259
O -3.2438 4.5184 -2.5494
O 3.3460 -0.1522 -2.4866
N -0.5786 1.3556 -0.2592
H 2.8746 0.4891 -1.9423
C 2.1670 -1.5406 -0.7251
C -2.7145 4.1146 1.0671
H 2.8624 -1.5446 0.1276
C 1.3744 -2.8317 -0.5716
H 1.3343 -0.2793 1.4799
C -1.8488 3.0360 1.0750
C -2.8054 4.0568 -1.3585
H 0.4658 -4.3938 2.8226
H 0.2377 -2.7221 3.3848
Cl -4.2758 5.9641 -0.1624
C 0.6106 -0.3271 0.6639
H 0.6861 -0.2618 -1.3539
H 3.4031 -3.2966 -2.3561
H 1.7833 -3.5437 3.6594
O 1.5073 -2.9608 1.7488
H -1.6143 2.5296 -2.2797
O 3.6854 -2.4359 -2.6617
C -1.4657 2.4702 -0.1427
C -1.9294 2.9751 -1.3475
C -3.1894 4.6153 -0.1415
H 2.0226 -3.7055 -0.5670
H -0.7644 -1.5325 1.8265
C 0.9574 -3.4277 2.9644
H -0.1131 -3.7111 0.7165
C -0.2760 -1.5612 0.8527
B 3.0866 -1.3961 -2.0233
Br 0.1787 -3.0891 -2.1017
H -1.4680 2.6310 1.9991
H -3.0315 4.5803 1.9886
H -1.0581 -1.5471 0.0911
C 0.5472 -2.8375 0.7110

### COCC/C(O)=C/Br, C5H9BrO2

Rotational constants (GHz): 2.977, 0.532, 0.498

17
C5H9BrO2
H 2.1157 -1.9021 0.4212
H 2.3396 -1.1689 2.0252
H -2.1432 -0.3291 -0.6754
C -0.4828 2.3800 -0.4448
C -0.3636 -1.0893 0.2222
H 0.0820 -1.4786 -0.6994
H 1.1655 -2.4851 1.8061
O 0.6396 -0.6127 1.0877
C -1.3028 0.0584 -0.0959
H -1.6904 0.4781 0.8306
C 1.6118 -1.5989 1.3438
H 0.2298 1.4284 -2.5490
H -0.9214 -1.9027 0.7010
H -0.8069 2.7122 0.5242
Br 0.3705 3.6829 -1.5086
C -0.6349 1.1321 -0.8902
O -0.2086 0.6952 -2.0985